**Tautomers (calculated, isolated molecules, 298.15 K, ±0.02 eV)**

tautomer A,tautomer B,ΔH (A to B) (eV),ΔG (A to B) (eV),B at equilibrium (%)
O=C(CCF)SCO,OCSC(O)=CCF,0.796,0.797,<1
CN(C=C[N+](=O)[O-])CBr,CN(C=C=[N+]([O-])O)CBr,1.733,1.714,<1
CC(=O)CC(C)(C)C=O,CC(O)=CC(C)(C)C=O,0.373,0.424,<1
CC(=O)CC(C)(C)C=O,C=C(O)CC(C)(C)C=O,0.444,0.495,<1
Nc1c(O)nnc(C(O)Br)c1C[N+](=O)[O-],N=c1c(C=[N+]([O-])O)c(C(O)Br)[nH][nH]c1=O,1.331,1.303,<1
Nc1c(O)nnc(C(O)Br)c1C[N+](=O)[O-],NC1C(=O)N=NC(C(O)Br)=C1C=[N+]([O-])O,2.168,2.141,<1
Nc1c(O)nnc(C(O)Br)c1C[N+](=O)[O-],N=c1c(O)n[nH]c(C(O)Br)c1C=[N+]([O-])O,0.977,0.967,<1
Nc1c(O)nnc(C(O)Br)c1C[N+](=O)[O-],N=c1c(C[N+](=O)[O-])c(C(O)Br)[nH][nH]c1=O,0.846,0.806,<1
CC(=O)Cc1ccc(CO)[nH]1,C=C(O)Cc1ccc(CO)[nH]1,0.500,0.527,<1
CC(=O)Cc1ccc(CO)[nH]1,CC(O)=Cc1ccc(CO)[nH]1,0.255,0.273,<1
CSCC(=O)OOC(C)=O,C=C(O)OOC(=O)CSC,1.016,1.068,<1